Electron affinities of radicals, calculated (gas phase, 298.15 K, from a machine-learned potential, ±2 kJ/mol)

| radical | anion | electron affinity (kJ/mol) |
| --- | --- | --- |
| CS(=O)(=O)[CH]C(O)C[N+](=O)[O-] | CS(=O)(=O)[CH-]C(O)C[N+](=O)[O-] | 274 |
| [CH2]S(=O)(=O)CC(O)C[N+](=O)[O-] | [CH2-]S(=O)(=O)CC(O)C[N+](=O)[O-] | 275 |
| CS(=O)(=O)CC([O])C[N+](=O)[O-] | CS(=O)(=O)CC([O-])C[N+](=O)[O-] | 339 |